# Geometry (computed, gas phase, Å, at the energy minimum)

## NC(=O)C(=O)/C=C/[C@@H](O)C=O, C6H7NO4

Rotational constants (GHz): 2.669, 0.463, 0.424

18
NC(=O)C(=O)/C=C/[C@@H](O)C=O
N -1.12 -2.11 -3.11
C -1.36 -1.26 -2.10
O -2.45 -0.85 -1.75
C -0.08 -0.82 -1.37
O 0.99 -1.27 -1.73
C -0.26 0.13 -0.26
C 0.81 0.55 0.42
C 0.74 1.52 1.56
O -0.55 2.02 1.77
C 1.27 0.86 2.82
O 0.62 0.85 3.83
H -1.89 -2.47 -3.65
H -0.18 -2.39 -3.30
H -1.26 0.47 -0.04
H 1.79 0.18 0.14
H 1.43 2.34 1.33
H -0.76 1.85 2.70
H 2.26 0.40 2.75

## NC(=O)C(=O)/C=C/[C@@H](O)CCO, C7H11NO4

Rotational constants (GHz): 1.731, 0.422, 0.406

23
NC(=O)C(=O)/C=C/[C@@H](O)CCO
N -3.77 -1.71 -1.70
C -2.53 -1.85 -1.19
O -1.82 -2.82 -1.31
C -2.08 -0.61 -0.40
O -2.81 0.37 -0.36
C -0.76 -0.70 0.25
C -0.28 0.33 0.94
C 1.05 0.35 1.63
O 1.74 -0.88 1.53
C 1.90 1.53 1.13
C 2.11 1.54 -0.37
O 2.77 0.33 -0.74
H -4.16 -2.46 -2.24
H -4.26 -0.85 -1.55
H -0.22 -1.63 0.15
H -0.88 1.23 1.01
H 0.86 0.50 2.69
H 2.19 -0.88 0.68
H 2.87 1.48 1.64
H 1.42 2.46 1.42
H 2.72 2.40 -0.65
H 1.15 1.62 -0.88
H 2.78 0.26 -1.69

## NC(=O)C(=O)/C=C\[C@@H](O)CCl, C6H8ClNO3

Rotational constants (GHz): 2.033, 0.420, 0.366

19
NC(=O)C(=O)/C=C\[C@@H](O)CCl
N -3.34 -0.91 -1.09
C -2.82 -0.17 -0.10
O -3.45 0.44 0.74
C -1.28 -0.15 -0.12
O -0.69 -0.81 -0.96
C -0.65 0.69 0.90
C 0.65 1.02 0.90
C 1.70 0.58 -0.08
O 2.73 1.55 -0.01
C 2.21 -0.80 0.31
Cl 3.52 -1.29 -0.80
H -2.72 -1.38 -1.73
H -4.34 -0.99 -1.17
H -1.31 1.09 1.65
H 1.03 1.67 1.68
H 1.28 0.52 -1.09
H 3.45 1.24 -0.56
H 1.42 -1.54 0.22
H 2.62 -0.79 1.31

## NC(=O)C(=O)/C=C/[C@@H](O)CF, C6H8FNO3

Rotational constants (GHz): 2.980, 0.415, 0.378

19
NC(=O)C(=O)/C=C/[C@@H](O)CF
N -2.01 0.07 -3.59
C -1.68 0.61 -2.40
O -2.16 1.62 -1.92
C -0.59 -0.19 -1.67
O -0.16 -1.21 -2.17
C -0.15 0.35 -0.37
C 0.80 -0.28 0.32
C 1.32 0.17 1.64
O 0.72 1.39 2.00
C 1.05 -0.89 2.69
F 1.59 -0.45 3.89
H -2.71 0.50 -4.15
H -1.55 -0.78 -3.88
H -0.61 1.27 -0.02
H 1.22 -1.20 -0.09
H 2.41 0.28 1.56
H 1.02 1.60 2.89
H 1.52 -1.84 2.44
H -0.02 -1.02 2.83

## NC(=O)C(=O)/C=C\[C@@H](O)CF, C6H8FNO3

Rotational constants (GHz): 2.453, 0.513, 0.451

19
NC(=O)C(=O)/C=C\[C@@H](O)CF
N 3.03 0.40 -1.96
C 1.71 0.62 -2.15
O 1.20 1.05 -3.17
C 0.87 0.25 -0.92
O 1.41 -0.23 0.05
C -0.57 0.51 -1.04
C -1.42 0.46 -0.01
C -1.12 0.10 1.41
O -2.15 0.67 2.20
C -1.11 -1.41 1.57
F -0.94 -1.69 2.92
H 3.33 0.02 -1.09
H 3.67 0.60 -2.70
H -0.91 0.81 -2.02
H -2.47 0.71 -0.18
H -0.14 0.48 1.71
H -2.03 0.34 3.09
H -0.28 -1.85 1.03
H -2.06 -1.84 1.26

## NC(=O)C(=O)/C=C\[C@@H](O)[N+](=O)[O-], C5H6N2O5

Rotational constants (GHz): 2.021, 0.496, 0.466

18
NC(=O)C(=O)/C=C\[C@@H](O)[N+](=O)[O-]
N -2.17 -0.47 2.64
C -1.35 0.47 2.15
O -1.25 1.61 2.56
C -0.51 -0.03 0.96
O -0.64 -1.19 0.60
C 0.37 0.99 0.36
C 1.21 0.86 -0.68
C 1.54 -0.35 -1.53
O 1.46 -1.58 -0.97
N 0.60 -0.22 -2.75
O 0.91 0.62 -3.58
O -0.39 -0.92 -2.77
H -2.18 -1.38 2.22
H -2.77 -0.25 3.41
H 0.29 1.95 0.83
H 1.73 1.76 -1.00
H 2.53 -0.22 -1.97
H 0.62 -1.66 -0.49